Computed isomers of C7H8BrN7O2S2 (gas phase, 298.15 K, machine-learned potential, ±0.013 eV)

| isomer | relative enthalpy (eV) |
| --- | --- |
| NS(=O)(=O)[C@@](Br)(N/C=C\n1ncnn1)c1nccs1 | 0.000 |
| NS(=O)(=O)[C@@](Br)(N/C=C/n1ncnn1)c1nccs1 | 0.172 |